Distorted molecules, calculated positions (bohr), relaxed positions (bohr), forces (hartree/bohr, ±0.00018) and work on the way back, half of force times distance (hartree). Atoms in the order of the SMILES, hydrogens last

C/N=C(\C[S@](C)=O)[Si](C)(C)C

atom  x (bohr)  y (bohr)  z (bohr)  x0 (bohr)  y0 (bohr)  z0 (bohr)  Fx (hartree/bohr)  Fy (hartree/bohr)  Fz (hartree/bohr)  work (hartree)
C1    1.346     4.796     2.324     1.269      4.766      2.470      -0.0016            -0.0614            0.0350             0.0035
N2    1.854     2.227     1.184     1.797      2.388      1.212      0.0706             0.0974             0.0774             0.0069
C3    0.301     1.431     -0.253    0.216      1.274      -0.251     -0.0893            -0.1036            -0.0856            0.0118
C4    -2.391    2.238     -0.800    -2.410     2.225      -0.876     0.0083             -0.0229            -0.0298            0.0012
S5    -4.857    0.571     0.838     -4.906     0.578      0.826      -0.0124            0.0455             -0.0081            0.0005
C6    -3.755    1.239     3.825     -3.804     1.193      3.972      -0.0824            0.0161             0.0670             0.0066
O7    -4.531    -2.092    0.457     -4.543     -2.167     0.387      0.0063             -0.0535            -0.0103            0.0023
Si8   1.332     -1.872    -1.571    1.477      -1.819     -1.606     0.0444             0.0417             -0.0040            0.0044
C9    4.755     -1.170    -2.560    4.781      -1.169     -2.647     -0.0282            -0.0479            -0.0275            0.0008
C10   1.323     -4.083    0.975     1.437      -4.241     0.944      0.0183             -0.0667            0.0232             0.0060
C11   -0.449    -2.827    -4.293    -0.495     -2.800     -4.361     -0.0005            -0.0071            -0.0420            0.0013
H12   1.378     4.534     4.339     1.319      4.438      4.504      0.0030             -0.0084            0.0153             0.0016
H13   -0.464    5.565     2.111     -0.527     5.665      1.998      -0.0230            0.0161             -0.0211            0.0027
H14   2.865     5.977     2.094     2.796      6.072      2.033      0.0326             0.0314             -0.0215            0.0010
H15   -2.934    1.864     -2.792    -2.860     1.840      -2.850     0.0092             0.0021             0.0081             0.0001
H16   -2.669    4.137     -0.476    -2.706     4.234      -0.524     -0.0125            0.0446             0.0079             0.0022
H17   -2.026    0.455     4.208     -1.908     0.427      4.196      0.0494             -0.0119            0.0046             0.0031
H18   -5.161    0.136     5.262     -5.117     0.232      5.229      0.0291             0.0279             -0.0350            0.0026
H19   -3.990    3.333     4.253     -3.837     3.220      4.329      0.0086             -0.0271            -0.0053            0.0020
H20   5.818     -0.611    -1.002    5.889      -0.425     -1.078     0.0196             0.0179             0.0220             0.0015
H21   5.682     -2.867    -3.415    5.686      -2.891     -3.330     -0.0081            0.0056             0.0116             0.0004
H22   4.723     0.073     -4.150    4.825      0.220      -4.170     0.0027             0.0209             -0.0036            0.0017
H23   2.587     -3.626    2.609     2.534      -3.587     2.564      -0.0176            0.0034             -0.0113            0.0008
H24   2.165     -6.018    0.336     2.265      -6.011     0.287      -0.0114            0.0321             0.0032             -0.0005
H25   -0.603    -4.641    1.521     -0.497     -4.606     1.548      0.0058             0.0083             0.0065             0.0005
H26   -0.411    -1.393    -5.837    -0.498     -1.362     -5.840     -0.0029            -0.0064            0.0129             0.0000
H27   0.216     -4.574    -5.224    0.256      -4.531     -5.191     0.0030             0.0056             0.0080             0.0003
H28   -2.343    -3.222    -3.754    -2.436     -3.157     -3.774     -0.0210            0.0003             0.0022             0.0010

Sum of the work: 0.0663 hartree. Energy above the relaxed shape: 0.0669 hartree

O=C(O)C(=O)CC(=O)c1ccncc1

atom  x (bohr)  y (bohr)  z (bohr)  x0 (bohr)  y0 (bohr)  z0 (bohr)  Fx (hartree/bohr)  Fy (hartree/bohr)  Fz (hartree/bohr)  work (hartree)
O1    -2.576    4.792     2.516     -2.576     4.792      2.516      0.1200             0.0579             -0.0400            0.0000
C2    -0.185    6.275     1.648     -0.737     5.933      1.848      -0.2596            -0.2948            0.1010             0.1322
O3    -0.642    8.421     1.538     -0.642     8.421      1.538      0.0292             0.1782             -0.0276            0.0000
C4    1.794     4.617     1.327     1.794      4.617      1.327      0.0413             -0.0070            -0.0122            0.0000
O5    3.635     5.893     0.883     3.635      5.893      0.883      0.0616             0.0081             -0.0119            0.0000
C6    1.765     1.786     1.427     1.765      1.786      1.427      -0.0103            0.0030             0.0035             0.0000
C7    0.329     0.801     -0.857    0.329      0.801      -0.857     -0.0015            0.0017             -0.0021            0.0000
O8    -0.260    2.228     -2.548    -0.260     2.228      -2.548     0.0012             -0.0020            0.0001             0.0000
C9    -0.280    -1.950    -0.975    -0.280     -1.950     -0.975     0.0002             0.0008             0.0003             0.0000
C10   0.477     -3.658    0.873     0.477      -3.658     0.873      0.0007             0.0004             0.0003             0.0000
C11   -0.169    -6.189    0.585     -0.169     -6.189     0.585      -0.0006            -0.0006            -0.0003            0.0000
N12   -1.490    -7.080    -1.367    -1.490     -7.080     -1.367     0.0002             0.0002             -0.0001            0.0000
C13   -2.210    -5.416    -3.130    -2.210     -5.416     -3.130     0.0004             -0.0004            0.0007             0.0000
C14   -1.656    -2.857    -3.026    -1.656     -2.857     -3.026     -0.0001            0.0003             -0.0002            0.0000
H15   1.077     8.826     1.038     1.077      8.826      1.038      0.0172             0.0509             -0.0101            0.0000
H16   3.701     1.084     1.394     3.701      1.084      1.394      0.0006             0.0028             -0.0003            0.0000
H17   0.835     1.159     3.154     0.835      1.159      3.154      -0.0001            0.0005             -0.0008            0.0000
H18   1.552     -3.074    2.509     1.552      -3.074     2.509      -0.0004            0.0000             -0.0003            0.0000
H19   0.396     -7.562    1.990     0.396      -7.562     1.990      0.0001             -0.0001            0.0000             0.0000
H20   -3.279    -6.179    -4.695    -3.279     -6.179     -4.695     -0.0002            -0.0001            -0.0002            0.0000
H21   -2.271    -1.574    -4.487    -2.271     -1.574     -4.487     0.0000             0.0001             0.0000             0.0000

Sum of the work: 0.1322 hartree. Energy above the relaxed shape: 0.1594 hartree

C(=C(C1CC1)C1CC1)c1ccncc1

atom  x (bohr)  y (bohr)  z (bohr)  x0 (bohr)  y0 (bohr)  z0 (bohr)  Fx (hartree/bohr)  Fy (hartree/bohr)  Fz (hartree/bohr)  work (hartree)
C1    -0.826    0.731     -1.642    -0.735     0.646      -1.537     0.0625             -0.0613            0.0912             0.0102
C2    -1.166    1.015     0.940     -1.166     1.015      0.940      -0.0070            0.0061             -0.0379            0.0000
C3    -3.301    2.611     1.829     -3.301     2.611      1.829      0.0003             0.0002             0.0033             0.0000
C4    -5.606    3.099     0.261     -5.606     3.099      0.261      -0.0001            0.0003             -0.0005            0.0000
C5    -5.772    1.335     2.480     -5.772     1.335      2.480      -0.0005            0.0002             0.0009             0.0000
C6    0.378     -0.068    3.031     0.378      -0.068     3.031      0.0006             -0.0005            -0.0052            0.0000
C7    3.206     -0.159    2.931     3.206      -0.159     2.931      0.0007             -0.0004            0.0002             0.0000
C8    1.927     1.724     4.623     1.927      1.724      4.623      -0.0001            0.0002             0.0003             0.0000
C9    1.124     -1.049    -2.707    1.124      -1.049     -2.707     -0.0160            0.0165             -0.0070            0.0000
C10   1.731     -3.427    -1.744    1.731      -3.427     -1.744     -0.0024            0.0017             0.0024             0.0000
C11   3.468     -4.926    -3.019    3.468      -4.926     -3.019     0.0003             0.0015             0.0000             0.0000
N12   4.629     -4.245    -5.156    4.629      -4.245     -5.156     -0.0004            -0.0004            0.0003             0.0000
C13   4.021     -1.980    -6.087    4.021      -1.980     -6.087     0.0007             0.0006             -0.0003            0.0000
C14   2.299     -0.350    -4.963    2.299      -0.350     -4.963     0.0023             -0.0023            -0.0002            0.0000
H15   -1.869    1.721     -2.861    -1.869     1.721      -2.861     -0.0395            0.0376             -0.0459            0.0000
H16   -2.756    4.105     3.117     -2.756     4.105      3.117      -0.0005            0.0001             0.0002             0.0000
H17   -6.486    4.930     0.426     -6.486     4.930      0.426      0.0000             0.0000             0.0001             0.0000
H18   -5.707    2.267     -1.598    -5.707     2.267      -1.598     -0.0002            0.0000             0.0001             0.0000
H19   -6.765    1.954     4.151     -6.765     1.954      4.151      0.0000             0.0000             -0.0003            0.0000
H20   -5.911    -0.659    2.069     -5.911     -0.659     2.069      0.0000             -0.0001            -0.0001            0.0000
H21   -0.545    -1.559    4.089     -0.545     -1.559     4.089      -0.0003            0.0000             -0.0004            0.0000
H22   4.141     -1.756    3.790     4.141      -1.756     3.790      0.0000             0.0000             0.0000             0.0000
H23   4.109     0.556     1.248     4.109      0.556      1.248      -0.0002            0.0001             0.0000             0.0000
H24   1.977     3.679     4.039     1.977      3.679      4.039      0.0000             0.0003             -0.0001            0.0000
H25   1.973     1.421     6.640     1.973      1.421      6.640      -0.0002            0.0000             -0.0005            0.0000
H26   0.846     -4.119    -0.040    0.846      -4.119     -0.040     -0.0001            -0.0002            -0.0002            0.0000
H27   3.946     -6.777    -2.291    3.946      -6.777     -2.291     -0.0001            0.0001             0.0001             0.0000
H28   4.955     -1.446    -7.827    4.955      -1.446     -7.827     0.0002             0.0000             -0.0002            0.0000
H29   1.886     1.455     -5.828    1.886      1.455      -5.828     0.0000             -0.0001            -0.0003            0.0000

Sum of the work: 0.0102 hartree. Energy above the relaxed shape: 0.0098 hartree